## Computed reaction enthalpies from bond strengths (isolated molecules, 298.15 K, bond dissociation enthalpies in kJ/mol, ±1.8 kJ/mol)

O=C[N+](=O)[O-] + F → O=CF + O=[NH+][O-]; broken C-N in O=C[N+](=O)[O-] 206.5, F-H in F 570.3; formed C-F in O=CF 504.0, N-H in O=[NH+][O-] 294.5; ΔH 776.8 - 798.5 = -21.7 kJ/mol